**Enthalpies of homolysis of CSCC=CC1CC1 (calculated, gas phase, 298.15 K, from a machine-learned potential, ±0.5 kcal/mol)**

{"bond": "C-S", "radicals_formed": "methyl radical ([CH3]) + [S]CC=CC1CC1", "enthalpy_of_homolysis_kcal_per_mol": 73.9}
{"bond": "C-S", "radicals_formed": "C[S] + [CH2]C=CC1CC1", "enthalpy_of_homolysis_kcal_per_mol": 57.8}
{"bond": "C-C", "radicals_formed": "[CH2]SC + [CH]=CC1CC1", "enthalpy_of_homolysis_kcal_per_mol": 94.0}
{"bond": "C-C", "radicals_formed": "[CH]=CCSC + [CH]1CC1", "enthalpy_of_homolysis_kcal_per_mol": 110.7}
{"bond": "C-H", "radicals_formed": "[CH2]SCC=CC1CC1 + hydrogen atom ([H])", "enthalpy_of_homolysis_kcal_per_mol": 94.1}
{"bond": "C-H", "radicals_formed": "CS[CH]C=CC1CC1 + hydrogen atom ([H])", "enthalpy_of_homolysis_kcal_per_mol": 82.1}
{"bond": "C-H", "radicals_formed": "CSC[C]=CC1CC1 + hydrogen atom ([H])", "enthalpy_of_homolysis_kcal_per_mol": 109.7}
{"bond": "C-H", "radicals_formed": "CSCC=[C]C1CC1 + hydrogen atom ([H])", "enthalpy_of_homolysis_kcal_per_mol": 107.3}
{"bond": "C-H", "radicals_formed": "CSCC=C[C]1CC1 + hydrogen atom ([H])", "enthalpy_of_homolysis_kcal_per_mol": 94.8}
{"bond": "C-H", "radicals_formed": "CSCC=CC1[CH]C1 + hydrogen atom ([H])", "enthalpy_of_homolysis_kcal_per_mol": 108.5}